Calculated conformers (gas phase, atoms numbered as in the SMILES, hydrogens last, machine-learned potential, ±0.1 kcal/mol)

N[C@@H](O)[C@H](O)CF:

conformer	shape	ΔE (kcal/mol)
1	H8-N1-C2-O3 -52°; N1-C2-O3-H11 166°; N1-C2-C4-O5 -176°; C2-C4-O5-H13 -175°; C2-C4-C6-F7 175°; hydrogen bond O3-H···O5 2.16 Å	0.00
2	H8-N1-C2-O3 -69°; N1-C2-O3-H11 71°; N1-C2-C4-O5 -66°; C2-C4-O5-H13 -173°; C2-C4-C6-F7 177°	0.06
3	H8-N1-C2-O3 -48°; N1-C2-O3-H11 158°; N1-C2-C4-O5 -168°; C2-C4-O5-H13 -83°; C2-C4-C6-F7 70°; hydrogen bond O3-H···O5 2.13 Å	0.32
4	H8-N1-C2-O3 69°; N1-C2-O3-H11 82°; N1-C2-C4-O5 60°; C2-C4-O5-H13 -40°; C2-C4-C6-F7 -57°; hydrogen bond O5-H···N1 2.26 Å	1.29

O[C@@H](c1ccncn1)c1ccc2cccnc2n1:

conformer	shape	ΔE (kcal/mol)
1	H19-O1-C2-C3 -121°; O1-C2-C3-C4 19°; O1-C2-C9-C10 175°; hydrogen bond O1-H···N18 1.91 Å	0.00
2	H19-O1-C2-C3 -1°; O1-C2-C3-C4 -177°; O1-C2-C9-C10 -19°; hydrogen bond O1-H···N8 1.93 Å	0.86

O=C(CB(O)O)[C@@H]1NC[C@@H](Br)[C@H]1F:

conformer	shape	ΔE (kcal/mol)
1	O1-C2-C3-B4 110°; C2-C3-B4-O5 62°; C3-B4-O5-H16 0°; C3-B4-O6-H17 -179°; O1-C2-C7-N8 179°; hydrogen bond O5-H···N8 1.85 Å	0.00
2	O1-C2-C3-B4 -32°; C2-C3-B4-O5 21°; C3-B4-O5-H16 -1°; C3-B4-O6-H17 -178°; O1-C2-C7-N8 176°; hydrogen bond O5-H···O1 1.92 Å	1.90
3	O1-C2-C3-B4 46°; C2-C3-B4-O5 151°; C3-B4-O5-H16 -2°; C3-B4-O6-H17 1°; O1-C2-C7-N8 12°; hydrogen bond O6-H···O1 1.99 Å; hydrogen bond N8-H···O1 2.16 Å	1.95
4	O1-C2-C3-B4 -93°; C2-C3-B4-O5 -26°; C3-B4-O5-H16 -179°; C3-B4-O6-H17 178°; O1-C2-C7-N8 16°; hydrogen bond N8-H···O1 2.15 Å	4.58
5	O1-C2-C3-B4 113°; C2-C3-B4-O5 0°; C3-B4-O5-H16 178°; C3-B4-O6-H17 179°; O1-C2-C7-N8 46°; hydrogen bond N8-H···O1 2.27 Å	5.86

O=C(CB(O)O)[C@@H]1NC[C@H](Br)[C@H]1F:

conformer	shape	ΔE (kcal/mol)
1	O1-C2-C3-B4 -112°; C2-C3-B4-O5 162°; C3-B4-O5-H16 -3°; C3-B4-O6-H17 4°; O1-C2-C7-N8 78°; hydrogen bond O6-H···N8 1.86 Å	0.00
2	O1-C2-C3-B4 62°; C2-C3-B4-O5 -122°; C3-B4-O5-H16 -180°; C3-B4-O6-H17 -177°; O1-C2-C7-N8 7°; hydrogen bond N8-H···O1 2.17 Å	1.64
3	O1-C2-C3-B4 49°; C2-C3-B4-O5 -32°; C3-B4-O5-H16 3°; C3-B4-O6-H17 -3°; O1-C2-C7-N8 -131°; hydrogen bond O5-H···O1 1.99 Å	3.35
4	O1-C2-C3-B4 107°; C2-C3-B4-O5 16°; C3-B4-O5-H16 -2°; C3-B4-O6-H17 2°; O1-C2-C7-N8 59°	4.98